**Proton affinities (computed, isolated molecules, 298.15 K, from a machine-learned potential, ±0.017 eV)**

carbamoylacetylene, C#CC(N)=O

| ion formed | atom | proton affinity (eV) |
| --- | --- | --- |
| C#CC(N)=[OH+] | O | 8.791 |

ethynyloxirane, C#CC1CO1

| ion formed | atom | proton affinity (eV) |
| --- | --- | --- |
| C#CC1C[OH+]1 | O | 8.033 |

cyanomethylacetylene, C#CCC#N

| ion formed | atom | proton affinity (eV) |
| --- | --- | --- |
| C#CCC#[NH+] | N | 7.985 |

(2-oxopropyl)acetylene, C#CCC(C)=O

| ion formed | atom | proton affinity (eV) |
| --- | --- | --- |
| C#CCC(C)=[OH+] | O | 8.568 |